Deprotonation enthalpies, computed (gas phase, 298.15 K, ±1.9 kJ/mol):

**O=C=CCCC(=O)O**

ion formed	atom	deprotonation enthalpy (kJ/mol)
O=C=CCCC(=O)[O-]	O	1423
O=C=CC[CH-]C(=O)O	C	1516

**O=C=CCCCO**

ion formed	atom	deprotonation enthalpy (kJ/mol)
O=C=CCCC[O-]	O	1547